Enthalpies of homolysis of O=C(CCCl)NCC1CO1, computed (isolated molecules, 298.15 K, machine-learned potential, ±2 kJ/mol):

bond: radicals formed | enthalpy of homolysis (kJ/mol)
N-H: O=C(CCCl)[N]CC1CO1 + hydrogen atom, [H] | 458
C-H: O=C(CCCl)NCC1[CH]O1 + hydrogen atom, [H] | 435
C-H: O=C(CCCl)NC[C]1CO1 + hydrogen atom, [H] | 434
C-N: O=[C]CCCl + [NH]CC1CO1 | 412
C-H: O=C(C[CH]Cl)NCC1CO1 + hydrogen atom, [H] | 408
C-H: O=C([CH]CCl)NCC1CO1 + hydrogen atom, [H] | 399
C-N: [NH]C(=O)CCCl + [CH2]C1CO1 | 397
C-C: [CH2]NC(=O)CCCl + [CH]1CO1 | 379
C-H: O=C(CCCl)N[CH]C1CO1 + hydrogen atom, [H] | 378
C-C: O=[C]NCC1CO1 + [CH2]CCl | 366
C-C: [CH2]C(=O)NCC1CO1 + [CH2]Cl | 356
C-Cl: [CH2]CC(=O)NCC1CO1 + chlorine atom, [Cl] | 355